Conformers, calculated (gas phase, atoms numbered as in the SMILES, hydrogens last, ±0.1 kcal/mol)

CO[C@@H]1CCC[C@@H]1N(C)C

conformer  shape                                ΔE (kcal/mol)
1          C1-O2-C3-C4 -163°; C6-C7-N8-C9 52°   0.00
2          C1-O2-C3-C4 -78°; C6-C7-N8-C9 -173°  0.27
3          C1-O2-C3-C4 -80°; C6-C7-N8-C9 -175°  1.48
4          C1-O2-C3-C4 -164°; C6-C7-N8-C9 53°   2.02
5          C1-O2-C3-C4 -172°; C6-C7-N8-C9 -55°  2.30

CO[C@@H]1CCC[C@H]1N(C)C

conformer  shape                                 ΔE (kcal/mol)
1          C1-O2-C3-C4 -79°; C6-C7-N8-C9 -176°   0.00
2          C1-O2-C3-C4 -168°; C6-C7-N8-C9 -54°   0.89
3          C1-O2-C3-C4 -167°; C6-C7-N8-C9 -163°  1.99
4          C1-O2-C3-C4 -69°; C6-C7-N8-C9 74°     2.71

CCc1oc2c(c1O[C@@H]1CC[C@@H]1NC)CCCCN2

conformer  shape                                                                        ΔE (kcal/mol)
1          C1-C2-C3-O4 59°; C6-C7-O8-C9 103°; C7-O8-C9-C10 -82°; C11-C12-N13-C14 62°    0.00
2          C1-C2-C3-O4 110°; C6-C7-O8-C9 139°; C7-O8-C9-C10 -65°; C11-C12-N13-C14 61°   1.01
3          C1-C2-C3-O4 109°; C6-C7-O8-C9 117°; C7-O8-C9-C10 -49°; C11-C12-N13-C14 178°  2.02
4          C1-C2-C3-O4 150°; C6-C7-O8-C9 68°; C7-O8-C9-C10 -177°; C11-C12-N13-C14 73°   2.44
5          C1-C2-C3-O4 61°; C6-C7-O8-C9 105°; C7-O8-C9-C10 -75°; C11-C12-N13-C14 -175°  2.77

CC(=O)CCOC(=O)OC[S@@](C)=O

conformer  shape                                                                                      ΔE (kcal/mol)
1          C1-C2-C4-C5 -171°; C2-C4-C5-O6 65°; C4-C5-O6-C7 81°; C5-O6-C7-O8 13°; O6-C7-O9-C10 22°     0.00
2          C1-C2-C4-C5 177°; C2-C4-C5-O6 175°; C4-C5-O6-C7 78°; C5-O6-C7-O8 0°; O6-C7-O9-C10 -178°    1.27
3          C1-C2-C4-C5 163°; C2-C4-C5-O6 -71°; C4-C5-O6-C7 172°; C5-O6-C7-O8 2°; O6-C7-O9-C10 -178°   1.56
4          C1-C2-C4-C5 -180°; C2-C4-C5-O6 180°; C4-C5-O6-C7 178°; C5-O6-C7-O8 0°; O6-C7-O9-C10 -179°  1.93
5          C1-C2-C4-C5 -177°; C2-C4-C5-O6 -176°; C4-C5-O6-C7 -78°; C5-O6-C7-O8 1°; O6-C7-O9-C10 179°  2.14

O=C(O)C/C=C/O

conformer  shape                                                                 ΔE (kcal/mol)
1          O1-C2-O3-H8 0°; O1-C2-C4-C5 12°; C2-C4-C5-C6 125°; C5-C6-O7-H13 2°    0.00
2          O1-C2-O3-H8 1°; O1-C2-C4-C5 -121°; C2-C4-C5-C6 114°; C5-C6-O7-H13 1°  0.45
3          O1-C2-O3-H8 0°; O1-C2-C4-C5 8°; C2-C4-C5-C6 126°; C5-C6-O7-H13 177°   1.49
4          O1-C2-O3-H8 0°; O1-C2-C4-C5 0°; C2-C4-C5-C6 3°; C5-C6-O7-H13 0°       1.84

O=C(O)C/C=C\O

conformer  shape                                                                                                 ΔE (kcal/mol)
1          O1-C2-O3-H8 1°; O1-C2-C4-C5 -70°; C2-C4-C5-C6 63°; C5-C6-O7-H13 -20°; hydrogen bond O7-H···O1 1.85 Å  0.00
2          O1-C2-O3-H8 0°; O1-C2-C4-C5 1°; C2-C4-C5-C6 -1°; C5-C6-O7-H13 0°; hydrogen bond O7-H···O1 1.72 Å      1.25
3          O1-C2-O3-H8 -3°; O1-C2-C4-C5 101°; C2-C4-C5-C6 77°; C5-C6-O7-H13 -21°                                 1.90
4          O1-C2-O3-H8 0°; O1-C2-C4-C5 4°; C2-C4-C5-C6 145°; C5-C6-O7-H13 -176°                                  3.31
5          O1-C2-O3-H8 0°; O1-C2-C4-C5 -126°; C2-C4-C5-C6 123°; C5-C6-O7-H13 -178°                               4.07